# Bond lengths and angles of FC(F)(F)c1ccc(COCCl)cc1, calculated (isolated molecules, atoms numbered as in the SMILES, hydrogens last)

bond,length (Å)
F1-C2,1.341
C2-F3,1.337
C2-F4,1.337
C2-C5,1.500
C5:C6,1.393
C6:C7,1.387
C7:C8,1.396
C8-C9,1.504
C9-O10,1.429
O10-C11,1.375
C11-Cl12,1.810
C8:C13,1.391
C13:C14,1.391
C14:C5,1.389

angle,value (degrees)
F1-C2-F3,106.8
F1-C2-F4,106.8
F1-C2-C5,111.5
F3-C2-F4,107.4
F3-C2-C5,112.0
F4-C2-C5,111.9
C2-C5-C6,119.8
C2-C5-C14,119.7
C6-C5-C14,120.5
C5-C6-C7,119.5
C6-C7-C8,120.5
C7-C8-C9,120.0
C7-C8-C13,119.3
C9-C8-C13,120.7